Conformers (computed, gas phase, atoms numbered as in the SMILES, hydrogens last, machine-learned potential, ±0.4 kJ/mol):

C[Si](C)(C)CSC(=O)CCN

conformer: shape | relative energy (kJ/mol)
1: C1-Si2-C5-S6 61°; Si2-C5-S6-C7 91°; C5-S6-C7-O8 3°; S6-C7-C9-C10 125°; C7-C9-C10-N11 -63° | 0.0
2: C1-Si2-C5-S6 62°; Si2-C5-S6-C7 93°; C5-S6-C7-O8 0°; S6-C7-C9-C10 137°; C7-C9-C10-N11 74°; hydrogen bond N11-H···O8 2.27 Å | 0.3
3: C1-Si2-C5-S6 66°; Si2-C5-S6-C7 -165°; C5-S6-C7-O8 -1°; S6-C7-C9-C10 164°; C7-C9-C10-N11 -62° | 2.9
4: C1-Si2-C5-S6 179°; Si2-C5-S6-C7 -180°; C5-S6-C7-O8 1°; S6-C7-C9-C10 106°; C7-C9-C10-N11 66° | 3.4
5: C1-Si2-C5-S6 -58°; Si2-C5-S6-C7 93°; C5-S6-C7-O8 3°; S6-C7-C9-C10 115°; C7-C9-C10-N11 179° | 3.8

CN(C)[C@@H]1CCCC[C@H]1F

1: C1-N2-C4-C5 -154°; N2 on C4 equatorial; F10 on C9 equatorial | 0.0
2: C1-N2-C4-C5 -179°; N2 on C4 axial; F10 on C9 axial | 2.4
3: C1-N2-C4-C5 -74°; N2 on C4 equatorial; F10 on C9 equatorial | 5.3
4: C1-N2-C4-C5 -81°; N2 on C4 axial; F10 on C9 axial | 17.3
5: C1-N2-C4-C5 179° | 20.1

CB(C)CS(C)(=O)=O

1: C1-B2-C4-S5 174°; B2-C4-S5-C6 180° | 0.0
2: C1-B2-C4-S5 -1°; B2-C4-S5-C6 180° | 0.0
3: C1-B2-C4-S5 10°; B2-C4-S5-C6 179° | 0.1
4: C1-B2-C4-S5 -1°; B2-C4-S5-C6 -180° | 2.2
5: C1-B2-C4-S5 0°; B2-C4-S5-C6 180° | 3.9